Reaction energies, computed (isolated molecules, 298.15 K, ±0.03 eV)

reaction: type | ΔH (eV)
- C=CC1CCCC1S + Cl → CC(Cl)C1CCCC1S: addition of hydrogen chloride to the C=C bond | -0.768
- C=CC1CCCC1S + Br → CC(Br)C1CCCC1S: addition of hydrogen bromide to the C=C bond | -0.861
- O=CN1CCC(F)CC1 + ClCl → O=CN1CCC(F)CC1Cl + Cl: chlorination of a saturated carbon | -1.348
- O=CN1CCC(F)CC1 + ClCl → O=CN1CCC(F)C(Cl)C1 + Cl: chlorination of a saturated carbon | -1.235
- O=CCO[SiH3] + C → CC=O + CO[SiH3]: exchange of groups with methane | 0.144
- O=CCO[SiH3] + CN → CN=CCO[SiH3] + O: imine formation with methylamine | -0.246
- CC(O)C(F)(F)F → CC(=O)C(F)(F)F + [H][H]: loss of hydrogen from the alcohol | 0.975
- CC(O)C(F)(F)F + ClCl → CC(O)(Cl)C(F)(F)F + Cl: chlorination of a saturated carbon | -1.309
- COCC(=O)CC(C)=O + C#N → COCC(=O)CC(C)(O)C#N: addition of hydrogen cyanide to the carbonyl group | -0.533
- COCC(=O)CC(C)=O + NO → COCC(CC(C)=O)=NO + O: oxime formation | -0.504
- CCC1COCOC1 + ClCl → CC(Cl)C1COCOC1 + Cl: chlorination of a saturated carbon | -1.328
- CCC1COCOC1 + C → CC + CC1COCOC1: exchange of groups with methane | 0.086
- C=C(C)CC#CC(C)C + ClCl → C=C(C)C(Cl)C#CC(C)C + Cl: chlorination of a saturated carbon | -1.172
- C=C(C)CC#CC(C)C + O → CC(C)C#CCC(C)CO: addition of water to the C=C bond | -0.332
- C=CN1CC1CCO + ClCl → C=CN1CC1(Cl)CCO + Cl: chlorination of a saturated carbon | -1.272
- C=CN1CC1CCO + [H][H] → CCN1CC1CCO: hydrogenation of the C=C bond | -1.313